Conformers, calculated (isolated molecules, atoms numbered as in the SMILES, hydrogens last, ±0.4 kJ/mol)

COc1ccc([C@H](C=O)/C=C\S(C)(=O)=O)cc1:

conformer	shape	relative energy (kJ/mol)
1	C1-O2-C3-C4 1°; C5-C6-C7-C8 -110°; C6-C7-C8-O9 -118°; C6-C7-C10-C11 -72°; C10-C11-S12-C13 91°	0.0
2	C1-O2-C3-C4 179°; C5-C6-C7-C8 -112°; C6-C7-C8-O9 -117°; C6-C7-C10-C11 -72°; C10-C11-S12-C13 91°	0.7
3	C1-O2-C3-C4 -180°; C5-C6-C7-C8 62°; C6-C7-C8-O9 -118°; C6-C7-C10-C11 -170°; C10-C11-S12-C13 -105°	1.9
4	C1-O2-C3-C4 -180°; C5-C6-C7-C8 45°; C6-C7-C8-O9 -122°; C6-C7-C10-C11 -104°; C10-C11-S12-C13 -107°	3.5
5	C1-O2-C3-C4 -180°; C5-C6-C7-C8 -138°; C6-C7-C8-O9 -122°; C6-C7-C10-C11 -106°; C10-C11-S12-C13 -103°	4.1

Cc1cc(P(C)C)ccc1NO:

conformer	shape	relative energy (kJ/mol)
1	C3-C4-P5-C6 -51°; C9-C10-N11-O12 22°; C10-N11-O12-H26 -122°	0.0
2	C3-C4-P5-C6 -130°; C9-C10-N11-O12 -22°; C10-N11-O12-H26 122°	0.1
3	C3-C4-P5-C6 82°; C9-C10-N11-O12 23°; C10-N11-O12-H26 -122°	1.8
4	C3-C4-P5-C6 -133°; C9-C10-N11-O12 -118°; C10-N11-O12-H26 -125°	6.1
5	C3-C4-P5-C6 -177°; C9-C10-N11-O12 -117°; C10-N11-O12-H26 -127°	6.6

O=[N+]([O-])c1ccc(C[C@H](O)[C@H](O)S)cc1:

conformer	shape	relative energy (kJ/mol)
1	O1-N2-C4-C5 1°; C6-C7-C8-C9 -104°; C7-C8-C9-O10 -177°; C8-C9-O10-H21 -179°; C8-C9-C11-O12 -178°	0.0
2	O1-N2-C4-C5 1°; C6-C7-C8-C9 -76°; C7-C8-C9-O10 68°; C8-C9-O10-H21 -173°; C8-C9-C11-O12 -58°	1.6
3	O1-N2-C4-C5 180°; C6-C7-C8-C9 -98°; C7-C8-C9-O10 -69°; C8-C9-O10-H21 178°; C8-C9-C11-O12 -177°	2.8
4	O1-N2-C4-C5 180°; C6-C7-C8-C9 -98°; C7-C8-C9-O10 -67°; C8-C9-O10-H21 -176°; C8-C9-C11-O12 -60°	4.7
5	O1-N2-C4-C5 3°; C6-C7-C8-C9 -76°; C7-C8-C9-O10 62°; C8-C9-O10-H21 -90°; C8-C9-C11-O12 76°; hydrogen bond O10-H···O12 2.17 Å	8.1

COCC=C=C[SiH3]:

conformer	shape	relative energy (kJ/mol)
1	C1-O2-C3-C4 71°; O2-C3-C4-C5 -117°	0.0
2	C1-O2-C3-C4 71°; O2-C3-C4-C5 -119°	0.9
3	C1-O2-C3-C4 -72°; O2-C3-C4-C5 115°	1.0
4	C1-O2-C3-C4 -176°; O2-C3-C4-C5 -122°	3.6
5	C1-O2-C3-C4 -177°; O2-C3-C4-C5 -121°	3.7

O=C(O)C[C@H]1CC[C@H]1C(F)(F)F:

conformer	shape	relative energy (kJ/mol)
1	O1-C2-O3-H13 0°; O1-C2-C4-C5 -11°; C2-C4-C5-C6 -180°; C7-C8-C9-F10 -72°	0.0
2	O1-C2-O3-H13 0°; O1-C2-C4-C5 4°; C2-C4-C5-C6 70°; C7-C8-C9-F10 170°	1.7
3	O1-C2-O3-H13 0°; O1-C2-C4-C5 3°; C2-C4-C5-C6 75°; C7-C8-C9-F10 167°	3.6
4	O1-C2-O3-H13 0°; O1-C2-C4-C5 -110°; C2-C4-C5-C6 67°; C7-C8-C9-F10 -71°	6.2
5	O1-C2-O3-H13 -1°; O1-C2-C4-C5 163°; C2-C4-C5-C6 -176°; C7-C8-C9-F10 -72°	6.4

CS(=O)(=O)[C@H]1CCC[C@H]1/C=C/C1CCCCC1:

conformer	shape	relative energy (kJ/mol)
1	C1-S2-C5-C6 167°; C8-C9-C10-C11 -122°; C10-C11-C12-C13 -116°; C11 on C12 equatorial	0.0
2	C1-S2-C5-C6 -172°; C8-C9-C10-C11 -117°; C10-C11-C12-C13 -123°; C11 on C12 equatorial	2.6
3	C1-S2-C5-C6 70°; C8-C9-C10-C11 -129°; C10-C11-C12-C13 119°; C11 on C12 equatorial	5.7
4	C1-S2-C5-C6 -68°; C8-C9-C10-C11 -3°; C10-C11-C12-C13 -115°; C11 on C12 equatorial	6.3
5	C1-S2-C5-C6 69°; C8-C9-C10-C11 -125°; C10-C11-C12-C13 4°; C11 on C12 equatorial	7.1